Relaxed molecules: computed positions (bohr); atoms in the order of the SMILES, hydrogens last

Fc1ccc(C2=CCC[C@@H]2c2ccco2)cc1

Bonds of each atom but hydrogen, with their lengths:
F1: C2 2.540
C2: F1 2.540, C3 2.608, C17 2.616
C3: C2 2.608, C4 2.629, H18 2.041
C4: C3 2.629, C5 2.641, H19 2.043
C5: C4 2.641, C6 2.776, C16 2.647
C6: C5 2.776, C7 2.537, C10 2.869
C7: C6 2.537, C8 2.840, H20 2.042
C8: C7 2.840, C9 2.899, H21 2.058, H22 2.066
C9: C8 2.899, C10 2.917, H23 2.062, H24 2.057
C10: C6 2.869, C9 2.917, C11 2.820, H25 2.063
C11: C10 2.820, C12 2.566, O15 2.579
C12: C11 2.566, C13 2.709, H26 2.031
C13: C12 2.709, C14 2.558, H27 2.033
C14: C13 2.558, O15 2.573, H28 2.029
O15: C11 2.579, C14 2.573
C16: C5 2.647, C17 2.620, H29 2.040
C17: C2 2.616, C16 2.620, H30 2.041

atom  x (bohr)  y (bohr)  z (bohr)
F1    6.628     1.093     7.596
C2    5.320     0.662     5.462
C3    2.835     -0.112    5.633
C4    1.502     -0.556    3.411
C5    2.629     -0.227    1.045
C6    1.201     -0.699    -1.288
C7    1.852     -0.046    -3.651
C8    -0.099    -0.822    -5.563
C9    -1.690    -2.742    -4.084
C10   -1.380    -1.952    -1.293
C11   -3.380    -0.133    -0.491
C12   -3.461    2.420     -0.244
C13   -5.993    3.035     0.499
C14   -7.249    0.811     0.647
O15   -5.689    -1.147    0.051
C16   5.161     0.539     0.965
C17   6.517     0.993     3.160
H18   1.969     -0.355    7.465
H19   -0.453    -1.137    3.535
H20   3.538     0.992     -4.151
H21   0.726     -1.628    -7.268
H22   -1.223    0.811     -6.146
H23   -0.888    -4.625    -4.331
H24   -3.664    -2.799    -4.661
H25   -1.456    -3.592    -0.043
H26   -1.903    3.690     -0.537
H27   -6.762    4.879     0.877
H28   -9.156    0.313     1.128
H29   6.096     0.760     -0.835
H30   8.472     1.576     3.108

OC[C@H]1CC[C@H](F)CC1

Bonds of each atom but hydrogen, with their lengths:
O1: C2 2.688, H10 1.809
C2: O1 2.688, C3 2.859, H11 2.071, H12 2.069
C3: C2 2.859, C4 2.883, C9 2.884, H13 2.070
C4: C3 2.883, C5 2.887, H14 2.070, H15 2.062
C5: C4 2.887, C6 2.856, H16 2.064, H17 2.059
C6: C5 2.856, F7 2.636, C8 2.857, H18 2.067
F7: C6 2.636
C8: C6 2.857, C9 2.883, H19 2.067, H20 2.059
C9: C3 2.884, C8 2.883, H21 2.059, H22 2.071

atom  x (bohr)  y (bohr)  z (bohr)
O1    -3.394    4.766     -0.672
C2    -1.525    3.835     1.020
C3    -0.241    1.587     -0.194
C4    1.916     0.644     1.471
C5    3.230     -1.646    0.304
C6    1.339     -3.724    -0.210
F7    2.577     -5.741    -1.371
C8    -0.792    -2.831    -1.891
C9    -2.106    -0.551    -0.713
H10   -4.175    6.215     0.078
H11   -2.390    3.250     2.808
H12   -0.124    5.300     1.432
H13   0.548     2.218     -2.001
H14   1.158     0.126     3.326
H15   3.293     2.146     1.790
H16   4.103     -1.117    -1.490
H17   4.720     -2.350    1.539
H18   0.581     -4.454    1.569
H19   0.008     -2.316    -3.726
H20   -2.122    -4.371    -2.204
H21   -3.619    0.117     -1.939
H22   -2.986    -1.106    1.078